Bond dissociation enthalpies, calculated (gas phase, 298.15 K, ±0.6 kcal/mol)

**C=COC(S)C=Cc1ccco1**

| bond | radicals formed | bond dissociation enthalpy (kcal/mol) |
| --- | --- | --- |
| C-O | C=C[O] + S[CH]C=Cc1ccco1 | 42.5 |
| C-S | C=CO[CH]C=Cc1ccco1 + sulfanyl radical ([SH]) | 51.6 |
| C-H | C=CO[C](S)C=Cc1ccco1 + hydrogen atom ([H]) | 76.9 |
| S-H | C=COC([S])C=Cc1ccco1 + hydrogen atom ([H]) | 85.7 |
| C-O | vinyl radical ([CH]=C) + [O]C(S)C=Cc1ccco1 | 96.0 |
| C-C | C=CO[CH]S + [CH]=Cc1ccco1 | 97.5 |
| C-H | C=COC(S)C=[C]c1ccco1 + hydrogen atom ([H]) | 105.4 |
| C-H | C=[C]OC(S)C=Cc1ccco1 + hydrogen atom ([H]) | 109.2 |
| C-H | [CH]=COC(S)C=Cc1ccco1 + hydrogen atom ([H]) | 112.2 |
| C-H | C=COC(S)[C]=Cc1ccco1 + hydrogen atom ([H]) | 112.4 |
| C-H | C=COC(S)C=Cc1cc[c]o1 + hydrogen atom ([H]) | 119.9 |
| C-H | C=COC(S)C=Cc1c[c]co1 + hydrogen atom ([H]) | 120.0 |
| C-H | C=COC(S)C=Cc1[c]cco1 + hydrogen atom ([H]) | 120.1 |
| C-C | [CH]=CC(S)OC=C + [c]1ccco1 | 127.6 |

**NC(=O)C(O)(Cc1c[nH]nc1Br)SC1(S)OCCS1**

| bond | radicals formed | bond dissociation enthalpy (kcal/mol) |
| --- | --- | --- |
| C-S | NC(=O)[C](O)Cc1c[nH]nc1Br + [S]C1(S)OCCS1 | 55.3 |
| C-S | NC(=O)C(O)(Cc1c[nH]nc1Br)S[C]1OCCS1 + sulfanyl radical ([SH]) | 59.8 |
| C-C | NC(=O)[C](O)SC1(S)OCCS1 + [CH2]c1c[nH]nc1Br | 63.0 |
| C-S | NC(=O)C(O)([S])Cc1c[nH]nc1Br + S[C]1OCCS1 | 63.5 |
| C-C | N[C]=O + O[C](Cc1c[nH]nc1Br)SC1(S)OCCS1 | 75.8 |
| S-H | NC(=O)C(O)(Cc1c[nH]nc1Br)SC1([S])OCCS1 + hydrogen atom ([H]) | 82.0 |
| C-O | NC(=O)[C](Cc1c[nH]nc1Br)SC1(S)OCCS1 + hydroxyl radical ([OH]) | 85.8 |
| C-Br | NC(=O)C(O)(Cc1[c]n[nH]c1)SC1(S)OCCS1 + bromine atom ([Br]) | 86.0 |
| C-H | NC(=O)C(O)([CH]c1c[nH]nc1Br)SC1(S)OCCS1 + hydrogen atom ([H]) | 89.3 |
| C-H | NC(=O)C(O)(Cc1c[nH]nc1Br)SC1(S)OC[CH]S1 + hydrogen atom ([H]) | 93.0 |
| C-H | NC(=O)C(O)(Cc1c[nH]nc1Br)SC1(S)O[CH]CS1 + hydrogen atom ([H]) | 98.2 |
| C-N | amino radical ([NH2]) + O=[C]C(O)(Cc1c[nH]nc1Br)SC1(S)OCCS1 | 99.1 |
| O-H | NC(=O)C([O])(Cc1c[nH]nc1Br)SC1(S)OCCS1 + hydrogen atom ([H]) | 100.8 |
| N-H | NC(=O)C(O)(CC1=C[N]N=C1Br)SC1(S)OCCS1 + hydrogen atom ([H]) | 105.3 |
| N-H | [NH]C(=O)C(O)(Cc1c[nH]nc1Br)SC1(S)OCCS1 + hydrogen atom ([H]) | 113.6 |
| C-C | [CH2]C(O)(SC1(S)OCCS1)C(N)=O + Brc1[c]c[nH]n1 | 114.8 |
| C-H | NC(=O)C(O)(Cc1[c][nH]nc1Br)SC1(S)OCCS1 + hydrogen atom ([H]) | 118.0 |